Proton affinities, calculated (isolated molecules, 298.15 K, machine-learned potential, ±0.02 eV)

**NCc1cccc(S)c1**

ion formed,atom,proton affinity (eV)
[NH3+]Cc1cccc(S)c1,N,9.539
NCc1cccc([SH2+])c1,S,8.399

**CC(C)(CCl)c1ccc(C#N)cc1**

ion formed,atom,proton affinity (eV)
CC(C)(CCl)c1ccc(C#[NH+])cc1,N,8.560

**CP(CBr)C1CNC1**

ion formed,atom,proton affinity (eV)
CP(CBr)C1C[NH2+]C1,N,9.880
C[PH+](CBr)C1CNC1,P,9.744

**N=Cc1ccncc1**

ion formed,atom,proton affinity (eV)
N=Cc1cc[nH+]cc1,N,9.673
[NH2+]=Cc1ccncc1,N,9.290

**N#Cc1cccc(C=CCC2CC2)c1**

ion formed,atom,proton affinity (eV)
[NH+]#Cc1cccc(C=CCC2CC2)c1,N,8.568

**COCC=CC(O)[SiH3]**

ion formed,atom,proton affinity (eV)
C[OH+]CC=CC(O)[SiH3],O,9.149

**COC(=O)C=C(O)C[Si](C)(C)C**

ion formed,atom,proton affinity (eV)
COC(=[OH+])C=C(O)C[Si](C)(C)C,O,9.178
C[OH+]C(=O)C=C(O)C[Si](C)(C)C,O,8.193

**Nc1coc([N+](=O)[O-])n1**

ion formed,atom,proton affinity (eV)
Nc1coc([N+](=O)[O-])[nH+]1,N,8.559

**NC(=O)C1CC2CCCC1C2**

ion formed,atom,proton affinity (eV)
NC(=[OH+])C1CC2CCCC1C2,O,9.323

**CCNC(=O)OCOC**

ion formed,atom,proton affinity (eV)
CCNC(=[OH+])OCOC,O,9.233

**CC(=O)NCC(=O)Nc1cccc(C(F)(F)F)c1**

ion formed,atom,proton affinity (eV)
CC(=[OH+])NCC(=O)Nc1cccc(C(F)(F)F)c1,O,9.359
CC(=O)NCC(=[OH+])Nc1cccc(C(F)(F)F)c1,O,9.357

**Nc1ccc(CC(=O)S)cc1**

ion formed,atom,proton affinity (eV)
[NH3+]c1ccc(CC(=O)S)cc1,N,9.122
Nc1ccc(CC(=[OH+])S)cc1,O,8.901
Nc1ccc(CC(=O)[SH2+])cc1,S,8.329